Enthalpies of homolysis, computed (gas phase, 298.15 K, some bonds left out, ±0.5 kcal/mol)

CCCC(N)CCl:

| bond | radicals formed | enthalpy of homolysis (kcal/mol) |
| --- | --- | --- |
| C-C | [CH3] + [CH2]CC(N)CCl | 89.3 |
| C-C | [CH2]C + [CH2]C(N)CCl | 88.8 |
| C-C | [CH2]CC + N[CH]CCl | 80.2 |
| C-N | CCC[CH]CCl + [NH2] | 85.9 |
| C-C | CCC[CH]N + [CH2]Cl | 83.1 |
| C-Cl | [CH2]C(N)CCC + [Cl] | 86.5 |
| C-H | [CH2]CCC(N)CCl + [H] | 101.6 |
| C-H | C[CH]CC(N)CCl + [H] | 98.9 |
| C-H | CC[CH]C(N)CCl + [H] | 100.0 |
| C-H | CCC[C](N)CCl + [H] | 88.6 |
| N-H | CCCC([NH])CCl + [H] | 101.2 |
| C-H | CCCC(N)[CH]Cl + [H] | 98.5 |

NC(S)C(=O)OCC(F)(F)F:

| bond | radicals formed | enthalpy of homolysis (kcal/mol) |
| --- | --- | --- |
| C-N | [NH2] + O=C([CH]S)OCC(F)(F)F | 71.8 |
| C-S | N[CH]C(=O)OCC(F)(F)F + [SH] | 54.4 |
| C-C | N[CH]S + O=[C]OCC(F)(F)F | 84.0 |
| C-O | NC(S)[C]=O + [O]CC(F)(F)F | 100.2 |
| C-C | [CH2]OC(=O)C(N)S + F[C](F)F | 97.0 |
| C-F | NC(S)C(=O)OC[C](F)F + [F] | 127.1 |
| N-H | [NH]C(S)C(=O)OCC(F)(F)F + [H] | 101.8 |
| C-H | N[C](S)C(=O)OCC(F)(F)F + [H] | 78.2 |
| S-H | NC([S])C(=O)OCC(F)(F)F + [H] | 88.3 |
| C-H | NC(S)C(=O)O[CH]C(F)(F)F + [H] | 100.3 |

O=c1cc(S)oc2ccccc12:

| bond | radicals formed | enthalpy of homolysis (kcal/mol) |
| --- | --- | --- |
| C-S | O=c1c[c]oc2ccccc12 + [SH] | 87.8 |
| C-H | O=c1[c]c(S)oc2ccccc12 + [H] | 116.6 |
| S-H | O=c1cc([S])oc2ccccc12 + [H] | 81.7 |
| C-H | O=c1cc(S)oc2[c]cccc12 + [H] | 115.2 |
| C-H | O=c1cc(S)oc2c[c]ccc12 + [H] | 113.2 |
| C-H | O=c1cc(S)oc2cc[c]cc12 + [H] | 113.6 |
| C-H | O=c1cc(S)oc2ccc[c]c12 + [H] | 115.5 |